# Conformers (calculated, isolated molecules, atoms numbered as in the SMILES, hydrogens last, from a machine-learned potential, ±0.004 eV)

## NC[P@H]CCl

conformer: shape, energy above the lowest (eV)
1: H6-N1-C2-P3 171°; N1-C2-P3-C4 -74°; C2-P3-C4-Cl5 -56°, 0.000
2: H6-N1-C2-P3 -65°; N1-C2-P3-C4 171°; C2-P3-C4-Cl5 -51°, 0.050
3: H6-N1-C2-P3 59°; N1-C2-P3-C4 -89°; C2-P3-C4-Cl5 74°, 0.080
4: H6-N1-C2-P3 -63°; N1-C2-P3-C4 -76°; C2-P3-C4-Cl5 -171°, 0.086
5: H6-N1-C2-P3 -60°; N1-C2-P3-C4 173°; C2-P3-C4-Cl5 78°, 0.093

## C=C[C@H](COC)C[C@H](C=C)CC(C)=O

1: C1-C2-C3-C4 -117°; C2-C3-C4-O5 -62°; C3-C4-O5-C6 179°; C2-C3-C7-C8 -62°; C3-C7-C8-C9 -61°, 0.000
2: C1-C2-C3-C4 122°; C2-C3-C4-O5 156°; C3-C4-O5-C6 179°; C2-C3-C7-C8 -179°; C3-C7-C8-C9 -177°, 0.047
3: C1-C2-C3-C4 -120°; C2-C3-C4-O5 157°; C3-C4-O5-C6 170°; C2-C3-C7-C8 172°; C3-C7-C8-C9 -173°, 0.055
4: C1-C2-C3-C4 -122°; C2-C3-C4-O5 -68°; C3-C4-O5-C6 -178°; C2-C3-C7-C8 173°; C3-C7-C8-C9 -171°, 0.056
5: C1-C2-C3-C4 -121°; C2-C3-C4-O5 -69°; C3-C4-O5-C6 -178°; C2-C3-C7-C8 -178°; C3-C7-C8-C9 -81°, 0.056

## C=C[C@H](S/C=C/C(C)C)c1ccc(N)cc1

1: C1-C2-C3-S4 -110°; C2-C3-S4-C5 -173°; C3-S4-C5-C6 -136°; C5-C6-C7-C8 116°; C2-C3-C10-C11 -113°, 0.000
2: C1-C2-C3-S4 -112°; C2-C3-S4-C5 61°; C3-S4-C5-C6 -141°; C5-C6-C7-C8 -120°; C2-C3-C10-C11 -123°, 0.004
3: C1-C2-C3-S4 -109°; C2-C3-S4-C5 -173°; C3-S4-C5-C6 -143°; C5-C6-C7-C8 -127°; C2-C3-C10-C11 -118°, 0.008
4: C1-C2-C3-S4 127°; C2-C3-S4-C5 177°; C3-S4-C5-C6 144°; C5-C6-C7-C8 -119°; C2-C3-C10-C11 -106°, 0.013
5: C1-C2-C3-S4 -114°; C2-C3-S4-C5 59°; C3-S4-C5-C6 -148°; C5-C6-C7-C8 -127°; C2-C3-C10-C11 -123°, 0.017